**Electron affinities of radicals (computed, isolated molecules, 298.15 K, machine-learned potential, ±0.7 kcal/mol)**

radical: anion, electron affinity (kcal/mol)
- [CH2]C(=O)N1CCCNC1(CO)C(F)F: [CH2-]C(=O)N1CCCNC1(CO)C(F)F, 52.4
- CC(=O)N1CCC[N]C1(CO)C(F)F: CC(=O)N1CCC[N-]C1(CO)C(F)F, 49.1
- CC(=O)N1CCCNC1(C[O])C(F)F: CC(=O)N1CCCNC1(C[O-])C(F)F, 56.4
- [CH2]C(=O)NC(=CF)C1CCCC1(S)OCN(O)C(F)F: [CH2-]C(=O)NC(=CF)C1CCCC1(S)OCN(O)C(F)F, 55.1
- CC(=O)[N]C(=CF)C1CCCC1(S)OCN(O)C(F)F: CC(=O)[N-]C(=CF)C1CCCC1(S)OCN(O)C(F)F, 68.1
- CC(=O)NC(=CF)C1CCCC1([S])OCN(O)C(F)F: CC(=O)NC(=CF)C1CCCC1([S-])OCN(O)C(F)F, 72.0
- CC(=O)NC(=CF)C1CCCC1(S)OCN([O])C(F)F: CC(=O)NC(=CF)C1CCCC1(S)OCN([O-])C(F)F, 61.9